## Conformers (computed, isolated molecules, atoms numbered as in the SMILES, hydrogens last, machine-learned potential, ±0.1 kcal/mol)

### CC(=O)n1ncnc1O

conformer,shape,relative energy (kcal/mol)
1,C1-C2-N4-N5 0°; N7-C8-O9-H14 -180°; hydrogen bond O9-H···O3 1.82 Å,0.00
2,C1-C2-N4-N5 1°; N7-C8-O9-H14 0°,5.10

### CCOC[P@](C)[C@H]1NC[C@H]2CCCC[C@H](Cl)C[C@@]2(B(O)O)S1

conformer,shape,relative energy (kcal/mol)
1,C1-C2-O3-C4 180°; C2-O3-C4-P5 -79°; O3-C4-P5-C6 -74°; C4-P5-C7-N8 164°; C17-C18-B19-O20 -86°; P5 on C7 equatorial; C11 on C10 axial; C17 on C18 equatorial; B19 on C18 axial,0.00
2,C1-C2-O3-C4 71°; C2-O3-C4-P5 154°; O3-C4-P5-C6 30°; C4-P5-C7-N8 -84°; C17-C18-B19-O20 88°; P5 on C7 equatorial; C11 on C10 axial; C17 on C18 equatorial; B19 on C18 axial,1.63
3,C1-C2-O3-C4 -177°; C2-O3-C4-P5 79°; O3-C4-P5-C6 176°; C4-P5-C7-N8 59°; C17-C18-B19-O20 93°; P5 on C7 equatorial; C11 on C10 axial; C17 on C18 equatorial; B19 on C18 axial,2.52
4,C1-C2-O3-C4 -71°; C2-O3-C4-P5 -166°; O3-C4-P5-C6 -65°; C4-P5-C7-N8 176°; C17-C18-B19-O20 38°; P5 on C7 equatorial; C11 on C10 axial; C17 on C18 equatorial; B19 on C18 axial,4.13
5,C1-C2-O3-C4 179°; C2-O3-C4-P5 -81°; O3-C4-P5-C6 -70°; C4-P5-C7-N8 172°; C17-C18-B19-O20 102°; P5 on C7 equatorial; C11 on C10 axial; C17 on C18 equatorial; B19 on C18 axial,6.33

### CCOC[P@](C)[C@H]1NC[C@H]2CCCC[C@@H](Cl)C[C@]2(B(O)O)S1

conformer,shape,relative energy (kcal/mol)
1,C1-C2-O3-C4 -178°; C2-O3-C4-P5 -179°; O3-C4-P5-C6 -78°; C4-P5-C7-N8 -73°; C17-C18-B19-O20 12°; hydrogen bond O21-H···N8 1.81 Å,0.00
2,C1-C2-O3-C4 71°; C2-O3-C4-P5 166°; O3-C4-P5-C6 52°; C4-P5-C7-N8 165°; C17-C18-B19-O20 -69°; P5 on C7 axial; C11 on C10 equatorial; C17 on C18 equatorial; B19 on C18 axial,2.13
3,C1-C2-O3-C4 68°; C2-O3-C4-P5 165°; O3-C4-P5-C6 168°; C4-P5-C7-N8 -99°; C17-C18-B19-O20 -87°; hydrogen bond O20-H···O3 1.92 Å,3.59
4,C1-C2-O3-C4 179°; C2-O3-C4-P5 179°; O3-C4-P5-C6 -72°; C4-P5-C7-N8 59°; C17-C18-B19-O20 -26°; hydrogen bond N8-H···O21 2.24 Å,4.30
5,C1-C2-O3-C4 76°; C2-O3-C4-P5 -180°; O3-C4-P5-C6 -67°; C4-P5-C7-N8 178°; C17-C18-B19-O20 -26°; hydrogen bond N8-H···O21 2.29 Å,5.47

### CCOC[P@](C)[C@H]1NC[C@@H]2CCCC[C@@H](Cl)C[C@@]2(B(O)O)S1

conformer,shape,relative energy (kcal/mol)
1,C1-C2-O3-C4 -178°; C2-O3-C4-P5 79°; O3-C4-P5-C6 179°; C4-P5-C7-N8 60°; C17-C18-B19-O20 -90°; P5 on C7 equatorial; C11 on C10 equatorial; C17 on C18 equatorial; B19 on C18 axial,0.00
2,C1-C2-O3-C4 -179°; C2-O3-C4-P5 161°; O3-C4-P5-C6 31°; C4-P5-C7-N8 -86°; C17-C18-B19-O20 -159°; P5 on C7 equatorial; C11 on C10 equatorial; C17 on C18 equatorial; B19 on C18 axial,0.02
3,C1-C2-O3-C4 176°; C2-O3-C4-P5 67°; O3-C4-P5-C6 -108°; C4-P5-C7-N8 52°; C17-C18-B19-O20 12°; P5 on C7 equatorial; C11 on C10 equatorial; C17 on C18 equatorial; B19 on C18 axial,1.19
4,C1-C2-O3-C4 176°; C2-O3-C4-P5 65°; O3-C4-P5-C6 -107°; C4-P5-C7-N8 163°; C17-C18-B19-O20 14°; P5 on C7 equatorial; C11 on C10 equatorial; C17 on C18 equatorial; B19 on C18 axial,2.01
5,C1-C2-O3-C4 174°; C2-O3-C4-P5 64°; O3-C4-P5-C6 -103°; C4-P5-C7-N8 166°; C17-C18-B19-O20 -171°; P5 on C7 equatorial; C11 on C10 equatorial; C17 on C18 equatorial; B19 on C18 axial,4.53